# Bond dissociation enthalpies, computed (gas phase, 298.15 K, some bonds left out, from a machine-learned potential, ±0.5 kcal/mol)

## NC(=O)C1CCCC(C=O)N1

bond: radicals formed, bond dissociation enthalpy (kcal/mol)
- N-H: [NH]C(=O)C1CCCC(C=O)N1 + hydrogen atom ([H]), 114.5
- C-N: amino radical ([NH2]) + O=[C]C1CCCC(C=O)N1, 101.7
- C-H: NC(=O)C1CC[CH]C(C=O)N1 + hydrogen atom ([H]), 100.8
- C-H: NC(=O)C1[CH]CCC(C=O)N1 + hydrogen atom ([H]), 100.4
- C-H: NC(=O)C1C[CH]CC(C=O)N1 + hydrogen atom ([H]), 99.5
- N-H: NC(=O)C1CCCC(C=O)[N]1 + hydrogen atom ([H]), 94.6
- C-H: NC(=O)C1CCCC([C]=O)N1 + hydrogen atom ([H]), 89.4
- C-C: N[C]=O + O=CC1CCC[CH]N1, 83.0
- C-C: NC(=O)C1CCC[CH]N1 + formyl radical ([CH]=O), 77.1

## SCOCC1CC1

- C-H: SCOCC1[CH]C1 + hydrogen atom ([H]), 109.1
- C-H: SCOC[C]1CC1 + hydrogen atom ([H]), 107.6
- C-C: [CH2]OCS + [CH]1CC1, 96.8
- C-H: SCO[CH]C1CC1 + hydrogen atom ([H]), 95.1
- C-H: S[CH]OCC1CC1 + hydrogen atom ([H]), 94.1
- S-H: [S]COCC1CC1 + hydrogen atom ([H]), 87.1
- C-O: [O]CS + [CH2]C1CC1, 83.4
- C-O: [CH2]S + [O]CC1CC1, 80.0
- C-S: sulfanyl radical ([SH]) + [CH2]OCC1CC1, 72.5